Conformers of O=C(/C=C\c1ccco1)Cc1ccc(Cl)cc1 (calculated, gas phase, atoms numbered as in the SMILES, hydrogens last, ±0.004 eV)

| conformer | shape | ΔE (eV) |
| --- | --- | --- |
| 1 | O1-C2-C3-C4 140°; C3-C4-C5-C6 162°; O1-C2-C10-C11 140°; C2-C10-C11-C12 114° | 0.000 |
| 2 | O1-C2-C3-C4 123°; C3-C4-C5-C6 171°; O1-C2-C10-C11 -36°; C2-C10-C11-C12 -120° | 0.001 |
| 3 | O1-C2-C3-C4 127°; C3-C4-C5-C6 168°; O1-C2-C10-C11 92°; C2-C10-C11-C12 112° | 0.008 |
| 4 | O1-C2-C3-C4 124°; C3-C4-C5-C6 171°; O1-C2-C10-C11 90°; C2-C10-C11-C12 -66° | 0.009 |